# Calculated bond dissociation enthalpy by substituent (gas phase, 298.15 K, ±3 kJ/mol)

substituent: molecule | product | bond dissociation enthalpy (kJ/mol)
- tert-butyl: CC(=O)OCC(=O)Nc1cccc(C(C)(C)C)c1 | CC(=O)OCC(=O)Nc1c[c]cc(C(C)(C)C)c1 + [H] | 470.6
- H: CC(=O)OCC(=O)Nc1ccccc1 | CC(=O)OCC(=O)Nc1c[c]ccc1 + [H] | 471.0
- cyclopropyl: CC(=O)OCC(=O)Nc1cccc(C2CC2)c1 | CC(=O)OCC(=O)Nc1c[c]cc(C2CC2)c1 + [H] | 471.1
- isopropyl: CC(=O)OCC(=O)Nc1cccc(C(C)C)c1 | CC(=O)OCC(=O)Nc1c[c]cc(C(C)C)c1 + [H] | 471.2
- aminomethyl: CC(=O)OCC(=O)Nc1cccc(CN)c1 | CC(=O)OCC(=O)Nc1c[c]cc(CN)c1 + [H] | 471.2
- ethyl: CCc1cccc(NC(=O)COC(C)=O)c1 | CCc1c[c]cc(NC(=O)COC(C)=O)c1 + [H] | 471.2
- dimethylamino: CC(=O)OCC(=O)Nc1cccc(N(C)C)c1 | CC(=O)OCC(=O)Nc1c[c]cc(N(C)C)c1 + [H] | 471.2
- methyl: CC(=O)OCC(=O)Nc1cccc(C)c1 | CC(=O)OCC(=O)Nc1c[c]cc(C)c1 + [H] | 471.3
- bromo: CC(=O)OCC(=O)Nc1cccc(Br)c1 | CC(=O)OCC(=O)Nc1c[c]cc(Br)c1 + [H] | 471.4
- acetamido: CC(=O)Nc1cccc(NC(=O)COC(C)=O)c1 | CC(=O)Nc1c[c]cc(NC(=O)COC(C)=O)c1 + [H] | 471.9
- methoxy: COc1cccc(NC(=O)COC(C)=O)c1 | COc1c[c]cc(NC(=O)COC(C)=O)c1 + [H] | 471.9
- acetyl: CC(=O)OCC(=O)Nc1cccc(C(C)=O)c1 | CC(=O)OCC(=O)Nc1c[c]cc(C(C)=O)c1 + [H] | 471.9
- chloro: CC(=O)OCC(=O)Nc1cccc(Cl)c1 | CC(=O)OCC(=O)Nc1c[c]cc(Cl)c1 + [H] | 471.9
- methylthio: CSc1cccc(NC(=O)COC(C)=O)c1 | CSc1c[c]cc(NC(=O)COC(C)=O)c1 + [H] | 472.0
- hydroxymethyl: CC(=O)OCC(=O)Nc1cccc(CO)c1 | CC(=O)OCC(=O)Nc1c[c]cc(CO)c1 + [H] | 472.1
- amino: CC(=O)OCC(=O)Nc1cccc(N)c1 | CC(=O)OCC(=O)Nc1c[c]cc(N)c1 + [H] | 472.1
- ethynyl: C#Cc1cccc(NC(=O)COC(C)=O)c1 | C#Cc1c[c]cc(NC(=O)COC(C)=O)c1 + [H] | 472.2
- methoxycarbonyl: COC(=O)c1cccc(NC(=O)COC(C)=O)c1 | COC(=O)c1c[c]cc(NC(=O)COC(C)=O)c1 + [H] | 472.2
- vinyl: C=Cc1cccc(NC(=O)COC(C)=O)c1 | C=Cc1c[c]cc(NC(=O)COC(C)=O)c1 + [H] | 472.3
- hydroxy: CC(=O)OCC(=O)Nc1cccc(O)c1 | CC(=O)OCC(=O)Nc1c[c]cc(O)c1 + [H] | 472.3
- mercapto: CC(=O)OCC(=O)Nc1cccc(S)c1 | CC(=O)OCC(=O)Nc1c[c]cc(S)c1 + [H] | 472.3
- acetoxy: CC(=O)OCC(=O)Nc1cccc(OC(C)=O)c1 | CC(=O)OCC(=O)Nc1c[c]cc(OC(C)=O)c1 + [H] | 472.5
- carbamoyl: CC(=O)OCC(=O)Nc1cccc(C(N)=O)c1 | CC(=O)OCC(=O)Nc1c[c]cc(C(N)=O)c1 + [H] | 472.6
- formyl: CC(=O)OCC(=O)Nc1cccc(C=O)c1 | CC(=O)OCC(=O)Nc1c[c]cc(C=O)c1 + [H] | 472.6
- methylsulfonyl: CC(=O)OCC(=O)Nc1cccc(S(C)(=O)=O)c1 | CC(=O)OCC(=O)Nc1c[c]cc(S(C)(=O)=O)c1 + [H] | 472.9
- fluoro: CC(=O)OCC(=O)Nc1cccc(F)c1 | CC(=O)OCC(=O)Nc1c[c]cc(F)c1 + [H] | 473.4
- trifluoromethyl: CC(=O)OCC(=O)Nc1cccc(C(F)(F)F)c1 | CC(=O)OCC(=O)Nc1c[c]cc(C(F)(F)F)c1 + [H] | 473.6
- carboxy: CC(=O)OCC(=O)Nc1cccc(C(=O)O)c1 | CC(=O)OCC(=O)Nc1c[c]cc(C(=O)O)c1 + [H] | 473.7
- cyano: CC(=O)OCC(=O)Nc1cccc(C#N)c1 | CC(=O)OCC(=O)Nc1c[c]cc(C#N)c1 + [H] | 474.0
- nitro: CC(=O)OCC(=O)Nc1cccc([N+](=O)[O-])c1 | CC(=O)OCC(=O)Nc1c[c]cc([N+](=O)[O-])c1 + [H] | 474.3